Reaction energies, calculated (gas phase, 298.15 K, ±0.6 kcal/mol)

{"reaction": "N#CCC(F)c1ccc(F)cc1 + C → C#N + CCC(F)c1ccc(F)cc1", "heat_of_reaction_kcal_per_mol": 7.7, "delta_g_kcal_per_mol": 7.2}
{"reaction": "N#CCC(F)c1ccc(F)cc1 + ClCl → N#CCC(F)c1ccc(F)cc1Cl + Cl", "heat_of_reaction_kcal_per_mol": -28.6, "delta_g_kcal_per_mol": -27.8}
{"reaction": "O=C(CBr)NCC1CC1 + [H][H] → CC(C)CNC(=O)CBr", "heat_of_reaction_kcal_per_mol": -38.2, "delta_g_kcal_per_mol": -30.3}
{"reaction": "O=C(CBr)NCC1CC1 + Cl → O=C(CCl)NCC1CC1 + Br", "heat_of_reaction_kcal_per_mol": 2.0, "delta_g_kcal_per_mol": 1.9}
{"reaction": "CC(=O)NCC(=O)Br + Cl → CC(=O)NCC(=O)Cl + Br", "heat_of_reaction_kcal_per_mol": 1.0, "delta_g_kcal_per_mol": 1.0}
{"reaction": "CC(=O)NCC(=O)Br + C → CC + O=CNCC(=O)Br", "heat_of_reaction_kcal_per_mol": 9.5, "delta_g_kcal_per_mol": 9.3}